**Computed interaction energies (isolated molecules, molecules kept rigid in the shapes that they have in contact, zero with the same shapes far apart, ±0.1 kcal/mol)**

Fc1ccccc1 and CCCC, C···C:

distance (Å)	interaction energy (kcal/mol)
3.25	-1.2
3.45	-2.6
3.65	-3.0
3.85	-2.8
4.05	-2.4
4.35	-1.8
4.65	-1.3
5.15	-0.8
5.65	-0.5
6.65	-0.2
7.65	-0.1
9.65	0.0

N#CCC(F)F and C1CCOC1, C···O:

distance (Å)	interaction energy (kcal/mol)
2.61	-5.0
2.81	-7.2
3.01	-7.7
3.21	-7.4
3.41	-6.7
3.71	-5.4
4.01	-4.3
4.51	-2.9
5.01	-1.9
6.01	-0.9
7.01	-0.5
9.01	-0.2

C#CC[C@@H](O)[SiH3] and CC(C)=O, H···O:

distance (Å)	interaction energy (kcal/mol)
1.52	-2.1
1.72	-5.8
1.92	-6.6
2.12	-6.2
2.32	-5.3
2.62	-4.0
2.92	-3.0
3.42	-1.8
3.92	-1.2
4.92	-0.6
5.92	-0.3
7.92	-0.1